Reaction thermochemistry (computed, gas phase, 298.15 K, from a machine-learned potential, ±2 kJ/mol)

| reaction | type | reaction enthalpy (kJ/mol) | ΔG (kJ/mol) | log10 K |
| --- | --- | --- | --- | --- |
| CSC(N)(O)CCN + ClCl = CSC(N)(O)C(Cl)CN + Cl | chlorination of a saturated carbon | -132.6 | -127.9 | 22.4 |
| CSC(N)(O)CCN + C = CCC(N)(O)SC + CN | exchange of groups with methane | 23.8 | 14.7 | -2.6 |
| CSC(N)(O)CCN + ClCl = NCCC(N)(O)SCCl + Cl | chlorination of a saturated carbon | -132.5 | -125.7 | 22.0 |
| CSC(N)(O)CCN = CSC(N)=CCN + O | loss of water | 49.4 | 0.1 | -0.0 |